**Computed bonds broken and formed (isolated molecules, 298.15 K, bond dissociation enthalpies in kJ/mol, from a machine-learned potential, ±2 kJ/mol)**

OCc1ccc(C(F)(F)F)cc1 + CCl → CC(O)c1ccc(C(F)(F)F)cc1 + Cl; broken C-H in OCc1ccc(C(F)(F)F)cc1 343, C-Cl in CCl 350; formed C-C in CC(O)c1ccc(C(F)(F)F)cc1 314, H-Cl in Cl 431; ΔH 693 - 745 = -52 kJ/mol

O=CCN=CCCc1ccccc1 + CCl → CCC=O + ClN=CCCc1ccccc1; broken C-N in O=CCN=CCCc1ccccc1 281, C-Cl in CCl 350; formed C-C in CCC=O 349, N-Cl in ClN=CCCc1ccccc1 228; ΔH 631 - 577 = 54 kJ/mol